Electron affinities of radicals, calculated (isolated molecules, 298.15 K, ±3 kJ/mol)

radical	anion	electron affinity (kJ/mol)
[NH]CCOC(=O)NCCc1ccccc1	[NH-]CCOC(=O)NCCc1ccccc1	103.1
NCCOC(=O)[N]CCc1ccccc1	NCCOC(=O)[N-]CCc1ccccc1	281.4
CC(C)(C)C[N]C(=O)c1cccc(CN)c1	CC(C)(C)C[N-]C(=O)c1cccc(CN)c1	294.7
CC(C)(C)CNC(=O)c1cccc(C[NH])c1	CC(C)(C)CNC(=O)c1cccc(C[NH-])c1	128.8
[CH2]S(=O)(=O)C(=C)C1CC1	C=C(C1CC1)S([CH2-])(=O)=O	222.3
[C]#CCC=CC=O	[C-]#CCC=CC=O	317.0
[CH2]C(=O)Nc1ccc2ccc(CN)cc2n1	[CH2-]C(=O)Nc1ccc2ccc(CN)cc2n1	210.0
CC(=O)[N]c1ccc2ccc(CN)cc2n1	CC(=O)[N-]c1ccc2ccc(CN)cc2n1	297.0
CC(=O)Nc1ccc2ccc(C[NH])cc2n1	CC(=O)Nc1ccc2ccc(C[NH-])cc2n1	128.5
CC(C)N1CCC(C([O])=O)SC1	CC(C)N1CCC(C(=O)[O-])SC1	329.5
COC(=O)[CH]C(=O)OCN(C)C	COC(=O)[CH-]C(=O)OCN(C)C	257.9